Enthalpies of isomers of C8H16FN3O, computed (isolated molecules, 298.15 K, ±0.2 kcal/mol)

| isomer | ΔH relative to the lowest isomer listed (kcal/mol) |
| --- | --- |
| NC[C@H]1CCCC[C@@H](F)N1/C=N\O | 3.4 |
| NC[C@H]1CCCC[C@H](F)N1/C=N\O | 3.0 |
| NC[C@H]1CCCC[C@@H](F)N1/C=N/O | 0.1 |
| NC[C@H]1CCCC[C@H](F)N1/C=N/O | 0.0 |